# Enthalpies of isomers of C13H21N4O2PS (calculated, gas phase, 298.15 K, from a machine-learned potential, ±1.3 kJ/mol)

isomer	enthalpy above the lowest of these (kJ/mol)
C=C[C@H]1CC[C@H](NS(=O)(=O)c2cnnc(P(C)C)c2)CN1	12
C=C[C@H]1CC[C@@H](NS(=O)(=O)c2cnnc(P(C)C)c2)CN1	0